## Geometry (calculated, gas phase, Å, at the energy minimum)

### C=C[C@@H]([SiH3])C[C@@H](C=C)OC(C)=O, C9H16O2Si

28
C9H16O2Si
H 1.812 2.451 2.335
H 2.203 1.028 -0.352
H 1.043 -1.026 1.609
C 1.109 0.012 1.267
C 3.115 -0.821 0.001
C -3.129 1.631 -2.347
H -0.186 1.487 0.365
H -2.985 2.424 -3.071
H 0.034 -0.415 -1.230
H -3.675 0.804 -2.794
O -1.943 0.141 -0.982
C -0.719 -0.413 -0.444
C -0.333 -2.866 -0.418
H 0.507 1.026 3.762
H -1.012 0.424 1.504
H -1.875 -1.924 0.658
H 0.503 -2.755 -1.095
C -1.039 -1.809 -0.024
C -1.795 1.150 -1.860
H -0.568 -3.862 -0.071
H 2.832 0.527 3.365
H 3.885 -0.674 -0.742
C -0.252 0.456 0.719
C 2.188 0.110 0.230
H 3.126 -1.750 0.557
O -0.727 1.595 -2.198
H -3.713 1.995 -1.504
Si 1.594 1.052 2.759

Rotational constants (GHz): 1.042, 0.461, 0.406

### C=C[C@@H]([SiH3])C[C@H](C=C)OC(C)=O, C9H16O2Si

28
C9H16O2Si
C 0.478 -3.476 -0.361
C 0.597 1.104 0.521
C -1.499 0.626 -2.388
C 0.498 1.256 -1.003
H -0.960 -0.465 4.404
H 1.500 2.809 -3.063
H 0.935 0.369 -1.471
H 2.889 2.631 -1.100
H -0.954 -0.175 -2.870
C -0.021 -0.259 2.529
C -0.135 -0.120 1.046
O -1.454 -2.397 0.585
H 1.229 -3.824 0.346
H 0.900 3.978 -1.046
C -0.922 1.390 -1.460
H 1.645 1.046 0.827
H -2.078 -0.410 2.930
H -2.525 0.781 -2.687
H -0.199 -4.287 -0.605
H 0.997 -3.129 -1.251
H -1.183 -0.100 0.751
C -0.297 -2.350 0.258
C -1.075 -0.380 3.333
H -1.503 2.180 -0.992
H 0.986 -0.254 2.934
H 0.167 1.980 1.016
Si 1.497 2.739 -1.589
O 0.486 -1.262 0.409

Rotational constants (GHz): 1.038, 0.487, 0.416

### C=C[C@@H]([SiH3])C[C@@H](C=C)[S@](C)=O, C8H16OSSi

27
C8H16OSSi
C 1.735 -0.886 2.188
H -0.871 -2.623 -2.214
H 2.348 2.772 2.466
H 2.428 -1.703 2.326
C 1.786 -0.109 1.105
C 0.895 1.067 0.849
H 2.532 -0.314 0.342
Si 1.879 2.659 1.072
H 1.057 0.979 -1.314
H 1.002 -0.714 2.966
H -0.051 -1.124 -0.538
S -1.082 -0.279 -2.508
C -1.690 -1.967 -2.505
H -1.556 -1.958 1.168
H -3.069 -0.992 1.614
H 3.044 2.650 0.162
H 0.099 1.076 1.601
C -1.847 -0.158 0.114
H 1.024 3.820 0.746
O 0.193 -0.298 -3.268
H -0.317 1.915 -0.740
H -2.479 0.716 -0.014
C -2.178 -1.087 1.011
H -2.004 -2.187 -3.522
C 0.273 1.013 -0.554
H -2.531 -2.054 -1.820
C -0.622 -0.214 -0.734

Rotational constants (GHz): 1.143, 0.476, 0.408

### C=C[C@@H]([SiH3])C[C@H](C=C)[S@@](C)=O, C8H16OSSi

27
C8H16OSSi
H -0.449 0.166 1.774
H -0.497 2.419 0.520
H 0.455 3.474 -1.454
C -0.147 -0.331 0.845
H -0.571 -1.336 0.874
H 3.481 -1.535 -0.578
H -0.557 -0.094 -1.278
H 0.308 -1.840 2.940
O -2.904 -1.153 -0.010
H -2.631 0.074 -2.467
C -3.047 0.796 -1.767
S -2.589 0.293 -0.106
H 1.774 0.627 0.641
H -2.680 1.800 -1.964
Si 2.015 -1.401 -0.680
C 1.370 -1.645 2.975
C -0.771 0.414 -0.334
C -0.362 1.847 -0.393
H -4.133 0.774 -1.809
C 2.002 -0.956 2.022
C 0.163 2.434 -1.469
C 1.380 -0.385 0.782
H 0.320 1.883 -2.387
H 1.915 -2.032 3.823
H 1.698 -0.751 -1.971
H 3.072 -0.806 2.118
H 1.386 -2.736 -0.648

Rotational constants (GHz): 1.111, 0.499, 0.428

### C=C[C@@H]([SiH3])C[C@H](C=C)[S@](C)=O, C8H16OSSi

27
C8H16OSSi
C 2.625 -1.750 0.958
S -0.815 -0.325 1.771
C -0.289 2.971 -0.728
H -2.692 -0.871 -2.844
H -0.405 -0.165 4.073
H -1.772 0.821 -0.516
Si -1.866 0.352 -2.902
C 0.493 -0.545 0.502
H 3.191 -0.828 0.914
H 0.941 0.533 3.133
H -0.853 0.198 -3.968
O -1.579 -1.599 1.805
C 0.248 -0.303 3.215
H 0.392 3.800 -0.859
H -2.720 1.515 -3.209
H -0.896 -1.509 -0.813
C -0.220 -0.651 -0.851
H 0.782 1.694 -1.988
H 0.783 -1.247 3.288
C -0.990 0.615 -1.255
H 0.752 -2.694 0.832
H 1.103 0.361 0.546
C -0.090 1.807 -1.349
H -1.143 3.120 -0.080
C 1.304 -1.763 0.783
H 0.541 -0.875 -1.604
H 3.175 -2.662 1.143

Rotational constants (GHz): 1.112, 0.475, 0.465

### C=C[C@@H]([SiH3])C[C@@H](C=C)c1ccc(N)cc1, C13H19NSi

34
C13H19NSi
Si -0.729 0.759 3.958
H 3.750 -2.048 -4.245
H 2.096 1.292 -0.397
C -0.940 1.540 -0.689
C -0.428 0.206 -0.224
H -0.306 -1.880 -1.964
H 3.974 0.558 -1.780
C -1.275 0.488 2.179
H -1.887 1.095 4.809
H -1.791 1.401 1.864
C 3.035 0.022 -1.825
H -2.930 0.981 -1.089
H -4.202 -1.406 1.926
H 0.254 1.863 4.014
C -0.061 0.255 1.269
C 2.912 -1.081 -2.672
C -2.242 -0.654 2.119
H 0.680 1.043 1.430
C 1.695 -1.760 -2.707
H 1.580 -2.620 -3.354
H -4.019 0.429 1.783
C 1.967 0.430 -1.039
C 0.744 -0.243 -1.067
C 0.632 -1.341 -1.915
N 4.006 -1.533 -3.418
C -2.192 1.773 -1.083
H -0.220 2.353 -0.691
H 4.675 -0.813 -3.637
H -2.506 2.753 -1.412
H -1.233 -0.523 -0.349
H -0.089 -0.469 4.479
H -1.815 -1.644 2.259
H 0.423 -0.688 1.539
C -3.558 -0.539 1.931

Rotational constants (GHz): 0.978, 0.242, 0.225